**Calculated proton affinities (isolated molecules, 298.15 K, from a machine-learned potential, ±3 kJ/mol)**

**CC(C)c1cccc(NC(=O)CS(C)(=O)=O)c1**

ion formed,atom,proton affinity (kJ/mol)
CC(C)c1cccc(NC(=[OH+])CS(C)(=O)=O)c1,O,880.4

**CCC(=O)Nc1cccc(-c2ccccc2)c1**

ion formed,atom,proton affinity (kJ/mol)
CCC(=[OH+])Nc1cccc(-c2ccccc2)c1,O,909.6

**CCC(=O)Nc1cccc(Br)c1**

ion formed,atom,proton affinity (kJ/mol)
CCC(=[OH+])Nc1cccc(Br)c1,O,880.2